One bond to hydrogen stretched or pressed: calculated positions (Å) and forces (eV/Å, ±0.009); atoms in the order of the SMILES, hydrogens last

| molecule | bond | relaxed length (Å) | length (Å) | force on H, away from its neighbour (eV/Å) | energy above the relaxed shape (eV) |
| --- | --- | --- | --- | --- | --- |
| NC/C=C/C=C/C=C\c1ccc(C(F)(F)F)cc1 | N1–H19 | 1.02 | 1.32 | -5.28 | 1.10 |
| C=C[C@@H](Br)C[C@@H](C)C=C | C9–H22 | 1.08 | 1.20 | -2.76 | 0.16 |
| CP(C)/C=C/C=C/C=C\B(O)O | C3–H16 | 1.09 | 1.41 | -4.34 | 0.97 |

## NC/C=C/C=C/C=C\c1ccc(C(F)(F)F)cc1

| atom | x (Å) | y (Å) | z (Å) | Fx (eV/Å) | Fy (eV/Å) | Fz (eV/Å) |
| --- | --- | --- | --- | --- | --- | --- |
| N1 | -4.37 | -0.69 | 4.59 | 0.97 | -4.10 | -2.01 |
| C2 | -3.79 | 0.41 | 3.82 | 0.03 | -0.26 | -0.32 |
| C3 | -2.31 | 0.25 | 3.73 | -0.01 | 0.01 | 0.01 |
| C4 | -1.63 | 0.24 | 2.58 | 0.02 | 0.01 | -0.01 |
| C5 | -0.19 | 0.08 | 2.49 | -0.03 | -0.02 | 0.01 |
| C6 | 0.50 | 0.10 | 1.33 | 0.01 | 0.01 | 0.01 |
| C7 | 1.94 | -0.03 | 1.28 | 0.03 | -0.01 | -0.03 |
| C8 | 2.71 | -0.06 | 0.17 | -0.02 | 0.01 | 0.03 |
| C9 | 2.25 | -0.06 | -1.23 | 0.01 | -0.01 | 0.02 |
| C10 | 2.95 | 0.69 | -2.18 | 0.00 | -0.01 | 0.01 |
| C11 | 2.56 | 0.71 | -3.50 | 0.01 | 0.02 | -0.02 |
| C12 | 1.45 | -0.03 | -3.90 | -0.01 | 0.01 | -0.04 |
| C13 | 1.05 | -0.01 | -5.35 | 0.00 | 0.02 | 0.03 |
| F14 | 1.08 | 1.23 | -5.86 | 0.00 | -0.02 | 0.00 |
| F15 | -0.18 | -0.50 | -5.54 | -0.01 | 0.00 | 0.00 |
| F16 | 1.88 | -0.75 | -6.10 | 0.01 | 0.00 | -0.01 |
| C17 | 0.75 | -0.80 | -2.99 | -0.02 | -0.02 | 0.01 |
| C18 | 1.15 | -0.82 | -1.66 | -0.01 | -0.01 | 0.00 |
| H19 | -4.22 | -1.82 | 3.92 | -0.78 | 4.61 | 2.47 |
| H20 | -5.36 | -0.55 | 4.72 | -0.16 | -0.26 | -0.26 |
| H21 | -4.20 | 0.52 | 2.81 | 0.01 | 0.04 | 0.02 |
| H22 | -4.02 | 1.33 | 4.37 | -0.05 | -0.04 | 0.09 |
| H23 | -1.78 | 0.11 | 4.67 | 0.00 | -0.01 | 0.00 |
| H24 | -2.16 | 0.36 | 1.64 | -0.01 | 0.01 | -0.01 |
| H25 | 0.35 | -0.06 | 3.42 | 0.00 | 0.00 | 0.00 |
| H26 | -0.05 | 0.25 | 0.40 | 0.00 | 0.00 | 0.00 |
| H27 | 2.44 | -0.06 | 2.24 | 0.00 | 0.01 | -0.01 |
| H28 | 3.78 | -0.06 | 0.31 | -0.01 | 0.00 | 0.00 |
| H29 | 3.82 | 1.26 | -1.86 | 0.01 | 0.01 | 0.00 |
| H30 | 3.10 | 1.31 | -4.22 | 0.00 | -0.01 | 0.00 |
| H31 | -0.10 | -1.39 | -3.30 | 0.01 | 0.01 | 0.00 |
| H32 | 0.63 | -1.44 | -0.95 | 0.00 | 0.00 | 0.00 |

## C=C[C@@H](Br)C[C@@H](C)C=C

| atom | x (Å) | y (Å) | z (Å) | Fx (eV/Å) | Fy (eV/Å) | Fz (eV/Å) |
| --- | --- | --- | --- | --- | --- | --- |
| C1 | 2.22 | -2.42 | -1.34 | -0.04 | 0.00 | 0.00 |
| C2 | 2.22 | -1.26 | -0.69 | -0.02 | -0.02 | 0.01 |
| C3 | 1.08 | -0.79 | 0.14 | 0.00 | -0.02 | 0.00 |
| Br4 | 1.68 | -0.72 | 2.02 | 0.00 | 0.00 | -0.01 |
| C5 | 0.57 | 0.58 | -0.28 | 0.00 | 0.02 | 0.00 |
| C6 | -0.68 | 1.06 | 0.47 | 0.03 | 0.01 | 0.02 |
| C7 | -1.05 | 2.47 | 0.02 | -0.04 | -0.01 | -0.01 |
| C8 | -1.83 | 0.11 | 0.24 | 0.05 | 0.01 | 0.14 |
| C9 | -2.39 | -0.64 | 1.18 | 0.86 | 0.08 | 2.37 |
| H10 | 3.06 | -2.72 | -1.96 | 0.01 | 0.00 | 0.00 |
| H11 | 1.38 | -3.09 | -1.28 | 0.03 | 0.02 | 0.00 |
| H12 | 3.08 | -0.59 | -0.76 | 0.02 | 0.02 | 0.00 |
| H13 | 0.28 | -1.52 | 0.15 | 0.00 | 0.00 | 0.00 |
| H14 | 0.34 | 0.52 | -1.35 | 0.00 | -0.01 | 0.00 |
| H15 | 1.37 | 1.31 | -0.16 | 0.00 | 0.00 | -0.01 |
| H16 | -0.46 | 1.07 | 1.54 | -0.01 | 0.00 | -0.02 |
| H17 | -0.22 | 3.16 | 0.19 | 0.02 | 0.02 | 0.01 |
| H18 | -1.92 | 2.83 | 0.56 | 0.02 | 0.00 | 0.00 |
| H19 | -1.28 | 2.48 | -1.05 | 0.00 | 0.00 | -0.01 |
| H20 | -2.21 | 0.06 | -0.78 | -0.02 | -0.02 | 0.02 |
| H21 | -3.21 | -1.30 | 0.96 | 0.01 | -0.01 | 0.09 |
| H22 | -1.99 | -0.61 | 2.31 | -0.91 | -0.06 | -2.61 |

## CP(C)/C=C/C=C/C=C\B(O)O

| atom | x (Å) | y (Å) | z (Å) | Fx (eV/Å) | Fy (eV/Å) | Fz (eV/Å) |
| --- | --- | --- | --- | --- | --- | --- |
| C1 | 4.62 | 0.06 | -0.04 | 0.01 | -0.05 | 0.04 |
| P2 | 3.28 | -0.70 | -1.05 | 0.05 | 0.40 | -0.10 |
| C3 | 3.66 | 0.13 | -2.65 | 0.24 | 3.49 | 0.62 |
| C4 | 1.89 | 0.35 | -0.53 | -0.05 | -0.08 | 0.04 |
| C5 | 0.70 | -0.17 | -0.18 | 0.03 | -0.02 | -0.02 |
| C6 | -0.43 | 0.63 | 0.23 | -0.05 | -0.02 | 0.03 |
| C7 | -1.63 | 0.10 | 0.56 | 0.06 | 0.00 | -0.03 |
| C8 | -2.75 | 0.93 | 0.96 | -0.02 | 0.02 | 0.02 |
| C9 | -3.98 | 0.51 | 1.30 | -0.01 | 0.01 | 0.00 |
| B10 | -4.51 | -0.96 | 1.36 | -0.03 | -0.01 | 0.01 |
| O11 | -3.72 | -2.02 | 1.04 | 0.00 | 0.02 | 0.00 |
| O12 | -5.80 | -1.23 | 1.74 | 0.04 | 0.00 | -0.02 |
| H13 | 5.58 | -0.32 | -0.38 | 0.00 | 0.00 | 0.00 |
| H14 | 4.62 | 1.14 | -0.11 | -0.03 | -0.01 | -0.04 |
| H15 | 4.49 | -0.23 | 1.00 | 0.00 | -0.01 | 0.01 |
| H16 | 3.78 | 1.53 | -2.50 | -0.35 | -4.29 | -0.54 |
| H17 | 2.87 | -0.09 | -3.37 | -0.02 | 0.30 | -0.01 |
| H18 | 4.60 | -0.27 | -3.05 | 0.09 | 0.28 | 0.01 |
| H19 | 2.03 | 1.43 | -0.50 | 0.05 | -0.01 | -0.03 |
| H20 | 0.56 | -1.24 | -0.20 | 0.00 | 0.01 | 0.00 |
| H21 | -0.30 | 1.71 | 0.26 | 0.00 | 0.01 | 0.00 |
| H22 | -1.78 | -0.97 | 0.53 | 0.00 | 0.00 | 0.00 |
| H23 | -2.55 | 2.00 | 0.97 | 0.00 | 0.00 | 0.00 |
| H24 | -4.69 | 1.29 | 1.57 | 0.01 | -0.01 | 0.00 |
| H25 | -4.20 | -2.85 | 1.13 | -0.01 | -0.01 | 0.00 |
| H26 | -6.31 | -0.45 | 1.95 | -0.01 | 0.01 | 0.00 |